# Conformers (calculated, gas phase, atoms numbered as in the SMILES, hydrogens last, ±0.4 kJ/mol)

## CC(C)n1ncc(C[C@@H]2CC[C@@H](Br)[C@H]2C(C)(C)C)n1

conformer,shape,relative energy (kJ/mol)
1,C1-C2-N4-N5 110°; C6-C7-C8-C9 106°; C7-C8-C9-C10 66°; C12-C14-C15-C16 -32°,0.0
2,C1-C2-N4-N5 -127°; C6-C7-C8-C9 137°; C7-C8-C9-C10 72°; C12-C14-C15-C16 -33°,0.4
3,C1-C2-N4-N5 -108°; C6-C7-C8-C9 149°; C7-C8-C9-C10 72°; C12-C14-C15-C16 -32°,0.5
4,C1-C2-N4-N5 -140°; C6-C7-C8-C9 91°; C7-C8-C9-C10 61°; C12-C14-C15-C16 91°,0.8
5,C1-C2-N4-N5 67°; C6-C7-C8-C9 108°; C7-C8-C9-C10 -57°; C12-C14-C15-C16 -147°,3.3

## CC(C)n1ncc(C[C@@H]2CC[C@H](Br)[C@@H]2C(C)(C)C)n1

conformer,shape,relative energy (kJ/mol)
1,C1-C2-N4-N5 127°; C6-C7-C8-C9 120°; C7-C8-C9-C10 -59°; C12-C14-C15-C16 -67°,0.0
2,C1-C2-N4-N5 -73°; C6-C7-C8-C9 107°; C7-C8-C9-C10 -61°; C12-C14-C15-C16 55°,0.8
3,C1-C2-N4-N5 69°; C6-C7-C8-C9 -61°; C7-C8-C9-C10 -58°; C12-C14-C15-C16 53°,2.7
4,C1-C2-N4-N5 128°; C6-C7-C8-C9 -36°; C7-C8-C9-C10 -59°; C12-C14-C15-C16 53°,3.8
5,C1-C2-N4-N5 109°; C6-C7-C8-C9 115°; C7-C8-C9-C10 -70°; C12-C14-C15-C16 -81°,6.2